# Calculated conformers (gas phase, atoms numbered as in the SMILES, hydrogens last, ±0.1 kcal/mol)

## N#CCS(=O)(=O)NCBr

conformer	shape	energy above the lowest (kcal/mol)
1	C2-C3-S4-O5 58°; C3-S4-N7-C8 -80°; S4-N7-C8-Br9 82°	0.00
2	C2-C3-S4-O5 -68°; C3-S4-N7-C8 -80°; S4-N7-C8-Br9 88°	2.49
3	C2-C3-S4-O5 37°; C3-S4-N7-C8 71°; S4-N7-C8-Br9 -96°	2.78
4	C2-C3-S4-O5 169°; C3-S4-N7-C8 112°; S4-N7-C8-Br9 85°	3.06

14
N#CCS(=O)(=O)NCBr conformer 1, 0.00 kcal/mol
N -1.307 -2.688 0.624
C -1.029 -1.633 1.007
C -0.654 -0.291 1.424
S -0.840 0.873 0.068
O -2.196 0.814 -0.345
O -0.205 2.071 0.497
N 0.047 0.278 -1.166
C 1.454 0.443 -1.223
Br 2.482 -0.866 -0.155
H 0.384 -0.265 1.748
H -1.306 0.075 2.215
H -0.362 -0.526 -1.620
H 1.728 1.415 -0.836
H 1.804 0.300 -2.237

14
N#CCS(=O)(=O)NCBr conformer 2, 2.49 kcal/mol
N 2.115 2.244 2.269
C 1.273 1.686 1.709
C 0.199 0.987 1.017
S 0.776 0.371 -0.569
O 1.031 1.500 -1.392
O 1.738 -0.639 -0.301
N -0.526 -0.374 -1.215
C -0.929 -1.676 -0.835
Br -2.145 -1.727 0.727
H -0.145 0.134 1.599
H -0.633 1.662 0.826
H -1.197 0.241 -1.648
H -1.492 -2.147 -1.630
H -0.064 -2.263 -0.554

14
N#CCS(=O)(=O)NCBr conformer 3, 2.78 kcal/mol
N 0.919 2.769 0.029
C 0.936 1.738 0.548
C 0.977 0.439 1.202
S 0.859 -0.936 0.043
O 1.585 -0.558 -1.117
O 1.157 -2.094 0.812
N -0.705 -1.093 -0.381
C -1.386 -0.159 -1.209
Br -2.413 1.170 -0.185
H 0.178 0.339 1.934
H 1.938 0.296 1.694
H -1.249 -1.641 0.268
H -2.123 -0.659 -1.823
H -0.673 0.388 -1.815

14
N#CCS(=O)(=O)NCBr conformer 4, 3.06 kcal/mol
N 0.446 0.708 3.189
C 0.919 0.296 2.219
C 1.483 -0.207 0.977
S 0.234 -0.975 -0.056
O 0.859 -1.179 -1.318
O -0.346 -2.024 0.706
N -0.880 0.212 -0.217
C -1.105 0.851 -1.472
Br -2.353 -0.112 -2.635
H 2.225 -0.981 1.168
H 1.936 0.599 0.403
H -1.686 0.066 0.375
H -0.177 0.922 -2.025
H -1.553 1.824 -1.316

## C=C(C)CC(COC)(OC)OC

conformer	shape	energy above the lowest (kcal/mol)
1	C1-C2-C4-C5 106°; C2-C4-C5-C6 -54°; C4-C5-C6-O7 -61°; C5-C6-O7-C8 175°; C4-C5-O9-C10 172°	0.00
2	C1-C2-C4-C5 -95°; C2-C4-C5-C6 58°; C4-C5-C6-O7 51°; C5-C6-O7-C8 94°; C4-C5-O9-C10 179°	1.87
3	C1-C2-C4-C5 -113°; C2-C4-C5-C6 48°; C4-C5-C6-O7 171°; C5-C6-O7-C8 -177°; C4-C5-O9-C10 58°	3.15
4	C1-C2-C4-C5 12°; C2-C4-C5-C6 68°; C4-C5-C6-O7 -170°; C5-C6-O7-C8 94°; C4-C5-O9-C10 -54°	3.16
5	C1-C2-C4-C5 102°; C2-C4-C5-C6 -57°; C4-C5-C6-O7 -47°; C5-C6-O7-C8 171°; C4-C5-O9-C10 74°	3.74

## C=C/C=N/OC

conformer	shape	energy above the lowest (kcal/mol)
1	C1-C2-C3-N4 -180°; C3-N4-O5-C6 -180°	0.00
2	C1-C2-C3-N4 0°; C3-N4-O5-C6 180°	3.32

13
C=C/C=N/OC conformer 1, 0.00 kcal/mol
C 1.198 0.484 2.692
C 0.676 -0.228 1.687
C 0.246 0.382 0.445
N -0.252 -0.358 -0.475
O -0.599 0.407 -1.582
C -1.146 -0.452 -2.570
H 1.513 0.011 3.609
H 1.320 1.556 2.613
H 0.551 -1.300 1.765
H 0.348 1.454 0.298
H -1.406 0.191 -3.405
H -2.036 -0.953 -2.193
H -0.413 -1.194 -2.883

13
C=C/C=N/OC conformer 2, 3.32 kcal/mol
C 2.531 -0.066 0.047
C 1.771 0.889 -0.500
C 0.309 0.897 -0.511
N -0.361 -0.048 0.034
O -1.725 0.176 -0.105
C -2.420 -0.900 0.505
H 3.607 0.001 0.012
H 2.087 -0.921 0.536
H 2.242 1.734 -0.983
H -0.215 1.719 -0.991
H -2.171 -1.842 0.019
H -3.475 -0.680 0.372
H -2.181 -0.960 1.565